Bond lengths and angles, computed (isolated molecules, atoms numbered as in the SMILES, hydrogens last):

CC(=O)/C=N\CC=O

| bond | length (Å) |
| --- | --- |
| C1-C2 | 1.499 |
| C2=O3 | 1.213 |
| C2-C4 | 1.511 |
| C4=N5 | 1.271 |
| N5-C6 | 1.447 |
| C6-C7 | 1.512 |
| C7=O8 | 1.205 |

| angle | value (degrees) |
| --- | --- |
| C1-C2-O3 | 123.4 |
| C1-C2-C4 | 115.8 |
| O3-C2-C4 | 120.8 |
| C2-C4-N5 | 127.5 |
| C4-N5-C6 | 119.3 |
| N5-C6-C7 | 113.9 |
| C6-C7-O8 | 124.8 |

COC(=O)OCC1CC1

| bond | length (Å) |
| --- | --- |
| C1-O2 | 1.430 |
| O2-C3 | 1.332 |
| C3=O4 | 1.204 |
| C3-O5 | 1.330 |
| O5-C6 | 1.442 |
| C6-C7 | 1.493 |
| C7-C8 | 1.503 |
| C8-C9 | 1.502 |
| C9-C7 | 1.504 |

| angle | value (degrees) |
| --- | --- |
| C1-O2-C3 | 113.8 |
| O2-C3-O4 | 125.3 |
| O2-C3-O5 | 107.8 |
| O4-C3-O5 | 126.8 |
| C3-O5-C6 | 115.7 |
| O5-C6-C7 | 111.3 |
| C6-C7-C8 | 119.4 |
| C6-C7-C9 | 117.8 |
| C8-C7-C9 | 60.0 |
| C7-C8-C9 | 60.1 |
| C8-C9-C7 | 60.0 |

COC(=O)/C=C/c1nnnn1CC[C@@]12CCCC[C@@H]1OCC2

| bond | length (Å) |
| --- | --- |
| C1-O2 | 1.433 |
| O2-C3 | 1.338 |
| C3=O4 | 1.207 |
| C3-C5 | 1.480 |
| C5=C6 | 1.336 |
| C6-C7 | 1.448 |
| C7:N8 | 1.323 |
| N8:N9 | 1.348 |
| N9:N10 | 1.296 |
| N10:N11 | 1.341 |
| N11-C12 | 1.452 |
| C12-C13 | 1.523 |
| C13-C14 | 1.526 |
| C14-C15 | 1.536 |
| C15-C16 | 1.524 |
| C16-C17 | 1.524 |
| C17-C18 | 1.524 |
| C18-C19 | 1.515 |
| C19-O20 | 1.421 |
| O20-C21 | 1.429 |
| C21-C22 | 1.537 |
| N11:C7 | 1.345 |
| C19-C14 | 1.535 |
| C22-C14 | 1.534 |

| angle | value (degrees) |
| --- | --- |
| C1-O2-C3 | 114.5 |
| O2-C3-O4 | 124.0 |
| O2-C3-C5 | 110.9 |
| O4-C3-C5 | 125.1 |
| C3-C5-C6 | 118.9 |
| C5-C6-C7 | 123.1 |
| C6-C7-N8 | 127.4 |
| C6-C7-N11 | 124.3 |
| N8-C7-N11 | 108.3 |
| C7-N8-N9 | 105.9 |
| N8-N9-N10 | 111.1 |
| N9-N10-N11 | 106.5 |
| N10-N11-C12 | 121.3 |
| N10-N11-C7 | 108.3 |

COC(=O)/C=C\c1nnnn1CC[C@@]12CCCC[C@@H]1OCC2

| bond | length (Å) |
| --- | --- |
| C1-O2 | 1.434 |
| O2-C3 | 1.340 |
| C3=O4 | 1.207 |
| C3-C5 | 1.480 |
| C5=C6 | 1.338 |
| C6-C7 | 1.464 |
| C7:N8 | 1.321 |
| N8:N9 | 1.351 |
| N9:N10 | 1.293 |
| N10:N11 | 1.341 |
| N11-C12 | 1.457 |
| C12-C13 | 1.524 |
| C13-C14 | 1.533 |
| C14-C15 | 1.537 |
| C15-C16 | 1.525 |
| C16-C17 | 1.524 |
| C17-C18 | 1.524 |
| C18-C19 | 1.515 |
| C19-O20 | 1.425 |
| O20-C21 | 1.428 |
| C21-C22 | 1.534 |
| N11:C7 | 1.342 |
| C19-C14 | 1.536 |
| C22-C14 | 1.533 |

| angle | value (degrees) |
| --- | --- |
| C1-O2-C3 | 114.4 |
| O2-C3-O4 | 123.7 |
| O2-C3-C5 | 110.1 |
| O4-C3-C5 | 126.2 |
| C3-C5-C6 | 124.6 |
| C5-C6-C7 | 127.9 |
| C6-C7-N8 | 123.2 |
| C6-C7-N11 | 128.0 |
| N8-C7-N11 | 108.6 |
| C7-N8-N9 | 105.7 |
| N8-N9-N10 | 110.8 |
| N9-N10-N11 | 106.9 |
| N10-N11-C12 | 120.6 |
| N10-N11-C7 | 107.9 |

c1nnc2cc(NC[C@@H]3CCCCCS3)cnc2n1

| bond | length (Å) |
| --- | --- |
| C1:N2 | 1.356 |
| N2:N3 | 1.304 |
| N3:C4 | 1.358 |
| C4:C5 | 1.412 |
| C5:C6 | 1.374 |
| C6-N7 | 1.376 |
| N7-C8 | 1.447 |
| C8-C9 | 1.530 |
| C9-C10 | 1.525 |
| C10-C11 | 1.527 |
| C11-C12 | 1.534 |
| C12-C13 | 1.530 |
| C13-C14 | 1.521 |
| C14-S15 | 1.810 |
| C6:C16 | 1.438 |
| C16:N17 | 1.302 |
| N17:C18 | 1.365 |
| C18:N19 | 1.341 |
| N19:C1 | 1.317 |
| C18:C4 | 1.410 |
| S15-C9 | 1.815 |

| angle | value (degrees) |
| --- | --- |
| N2-C1-N19 | 127.4 |
| C1-N2-N3 | 118.5 |
| N2-N3-C4 | 118.4 |
| N3-C4-C5 | 118.8 |
| N3-C4-C18 | 121.0 |
| C5-C4-C18 | 120.2 |
| C4-C5-C6 | 117.8 |
| C5-C6-N7 | 125.2 |
| C5-C6-C16 | 117.4 |
| N7-C6-C16 | 117.4 |
| C6-N7-C8 | 120.0 |
| N7-C8-C9 | 114.2 |
| C8-C9-C10 | 110.8 |
| C8-C9-S15 | 108.3 |